Bond dissociation enthalpies (computed, isolated molecules, 298.15 K, machine-learned potential, ±0.5 kcal/mol)

**CC(=O)c1csc(C(C)C)n1**

| bond | radicals formed | bond dissociation enthalpy (kcal/mol) |
| --- | --- | --- |
| C-C | [CH3] + CC(C)c1nc([C]=O)cs1 | 87.9 |
| C-C | C[C]=O + CC(C)c1n[c]cs1 | 100.9 |
| C-C | CC(=O)c1cs[c]n1 + C[CH]C | 103.2 |
| C-C | C[CH]c1nc(C(C)=O)cs1 + [CH3] | 75.7 |
| C-H | [CH2]C(=O)c1csc(C(C)C)n1 + [H] | 95.7 |
| C-H | CC(=O)c1[c]sc(C(C)C)n1 + [H] | 119.9 |
| C-H | C[C](C)c1nc(C(C)=O)cs1 + [H] | 83.3 |
| C-H | [CH2]C(C)c1nc(C(C)=O)cs1 + [H] | 101.9 |

**CC(=O)c1csc(C)n1**

| bond | radicals formed | bond dissociation enthalpy (kcal/mol) |
| --- | --- | --- |
| C-C | [CH3] + Cc1nc([C]=O)cs1 | 87.9 |
| C-C | C[C]=O + Cc1n[c]cs1 | 101.1 |
| C-C | CC(=O)c1cs[c]n1 + [CH3] | 105.0 |
| C-H | [CH2]C(=O)c1csc(C)n1 + [H] | 95.7 |
| C-H | CC(=O)c1[c]sc(C)n1 + [H] | 119.9 |
| C-H | [CH2]c1nc(C(C)=O)cs1 + [H] | 89.5 |

**CC(=O)c1csc(C2CC2)n1**

| bond | radicals formed | bond dissociation enthalpy (kcal/mol) |
| --- | --- | --- |
| C-C | [CH3] + O=[C]c1csc(C2CC2)n1 | 87.8 |
| C-C | C[C]=O + [c]1csc(C2CC2)n1 | 100.9 |
| C-C | CC(=O)c1cs[c]n1 + [CH]1CC1 | 115.3 |
| C-H | [CH2]C(=O)c1csc(C2CC2)n1 + [H] | 95.7 |
| C-H | CC(=O)c1[c]sc(C2CC2)n1 + [H] | 120.0 |
| C-H | CC(=O)c1csc([C]2CC2)n1 + [H] | 98.9 |
| C-H | CC(=O)c1csc(C2[CH]C2)n1 + [H] | 110.7 |

**CC(=O)c1csc(CN)n1**

| bond | radicals formed | bond dissociation enthalpy (kcal/mol) |
| --- | --- | --- |
| C-C | [CH3] + NCc1nc([C]=O)cs1 | 87.9 |
| C-C | C[C]=O + NCc1n[c]cs1 | 100.7 |
| C-C | CC(=O)c1cs[c]n1 + [CH2]N | 96.8 |
| C-N | [CH2]c1nc(C(C)=O)cs1 + [NH2] | 72.8 |
| C-H | [CH2]C(=O)c1csc(CN)n1 + [H] | 95.7 |
| C-H | CC(=O)c1[c]sc(CN)n1 + [H] | 119.6 |
| C-H | CC(=O)c1csc([CH]N)n1 + [H] | 76.6 |
| N-H | CC(=O)c1csc(C[NH])n1 + [H] | 99.7 |